**Torsional energies (computed, gas phase, the rest relaxed at each angle, atoms numbered as in the SMILES, hydrogens last, machine-learned potential, ±0.4 kJ/mol)**

**Nc1ccc([C@@H]2CCC(=O)N2)cc1**

C4-C5-C6-C7 angle (degrees): energy (kJ/mol)
- 0: 10.8
- 60: 0.5
- 120: 7.0
- 180: 11.1
- 240: 0.7
- 300: 6.8

**C[C@@H](C#N)CC#N**

C1-C2-C5-C6 angle (degrees): energy (kJ/mol)
- 0: 18.1
- 60: 0.0
- 120: 16.1
- 180: 5.7
- 240: 25.6
- 300: 4.0

**O=C1C[C@@H]1Cc1ccccc1**

C3-C4-C5-C6 angle (degrees): energy (kJ/mol)
- 0: 6.7
- 60: 3.7
- 120: 10.4
- 180: 4.0
- 240: 13.1
- 300: 4.6

**NC1C=CNC=C1**

H8-N1-C2-C3 angle (degrees): energy (kJ/mol)
- 0: 12.4
- 60: 0.0
- 120: 10.8
- 180: 11.0
- 240: 10.8
- 300: 0.0